One bond to hydrogen stretched or pressed: calculated positions (pm) and forces (nN, ±0.014); atoms in the order of the SMILES, hydrogens last

molecule	bond	relaxed length (pm)	length (pm)	force on H, away from its neighbour (nN)	energy above the relaxed shape (zJ)
C=C[C@H](C#N)O/C=C/c1ccc(C#N)cc1	C11–H24	108.0	140.5	-7.721	168
CN(C)[C@H]1CN1C(=O)O	C1–H12	108.6	95.6	10.383	60
CP(C)CO/C=C\c1ccco1	C7–H22	107.9	140.2	-7.813	170

C=C[C@H](C#N)O/C=C/c1ccc(C#N)cc1

Positions:
C1 28.0 -336.4 419.4
C2 88.9 -291.8 310.0
C3 41.3 -177.0 226.0
C4 -87.3 -122.7 273.7
N5 -187.5 -79.9 312.5
O6 30.7 -223.9 92.7
C7 19.8 -130.4 -5.4
C8 7.9 2.1 8.8
C9 -2.6 93.4 -105.5
C10 48.8 62.2 -232.0
C11 34.1 149.7 -338.2
C12 -31.2 271.7 -319.4
C13 -45.9 362.8 -429.2
N14 -57.8 436.3 -517.9
C15 -80.9 305.3 -193.5
C16 -66.3 216.7 -88.0
H17 -64.0 -292.3 455.4
H18 69.5 -418.8 475.3
H19 180.4 -337.0 274.1
H20 114.7 -95.7 229.2
H21 20.2 -178.8 -102.0
H22 -1.1 47.2 106.6
H23 102.7 -30.3 -247.0
H24 85.9 117.4 -464.7
H25 -130.7 400.1 -179.0
H26 -105.8 242.6 9.3

Forces:
C1 -0.029 0.002 -0.011
C2 -0.004 -0.006 0.004
C3 0.013 0.007 0.018
C4 -0.109 0.035 0.040
N5 0.088 -0.032 -0.035
O6 0.001 0.001 -0.004
C7 -0.002 -0.031 -0.013
C8 0.012 0.012 -0.068
C9 -0.048 0.085 0.017
C10 0.254 -0.283 -0.422
C11 2.477 -1.579 -6.024
C12 0.151 0.050 -0.608
C13 0.001 -0.053 0.095
N14 -0.009 0.052 -0.058
C15 0.037 -0.118 0.071
C16 -0.023 0.028 0.076
H17 0.014 -0.001 -0.005
H18 0.007 0.002 0.006
H19 0.017 0.003 -0.007
H20 0.007 -0.001 -0.002
H21 0.000 0.008 0.009
H22 -0.004 0.013 0.004
H23 -0.011 0.009 0.024
H24 -2.855 1.811 6.942
H25 0.011 -0.006 -0.038
H26 0.004 -0.008 -0.016

CN(C)[C@H]1CN1C(=O)O

Positions:
C1 -4.9 -179.6 -111.9
N2 88.0 -77.5 -66.3
C3 156.3 -119.2 55.5
C4 31.6 50.7 -49.0
C5 -89.0 101.8 -117.9
N6 -97.3 66.7 23.4
C7 -110.7 170.4 113.9
O8 -173.4 272.0 97.3
O9 -46.3 141.0 228.7
H10 -43.2 -154.3 -210.3
H11 -89.0 -193.4 -42.8
H12 42.6 -262.2 -119.2
H13 211.6 -210.9 36.0
H14 86.1 -136.5 138.0
H15 226.9 -42.0 85.8
H16 106.1 124.9 -22.6
H17 -145.9 37.4 -183.2
H18 -92.2 207.2 -142.0
H19 -63.5 215.1 287.9

Forces:
C1 -4.945 8.488 0.769
N2 -0.075 0.253 -0.020
C3 -0.023 -0.066 0.008
C4 0.046 -0.023 0.009
C5 -0.019 -0.026 -0.018
N6 0.025 0.026 -0.011
C7 -0.042 0.005 -0.008
O8 0.025 -0.011 0.004
O9 0.012 -0.026 0.003
H10 -0.098 0.140 0.008
H11 -0.104 0.149 -0.006
H12 5.193 -8.958 -0.769
H13 -0.009 0.013 0.013
H14 0.025 0.013 -0.011
H15 -0.006 -0.019 -0.004
H16 -0.009 0.012 0.004
H17 0.013 0.000 0.016
H18 -0.003 0.006 0.006
H19 -0.004 0.020 0.009

CP(C)CO/C=C\c1ccco1

Positions:
C1 10.0 58.5 -275.9
P2 -81.8 201.1 -205.8
C3 -218.8 110.8 -123.9
C4 22.3 237.3 -57.2
O5 46.1 126.4 29.6
C6 162.9 60.4 11.6
C7 185.6 -59.4 67.1
C8 90.4 -132.9 146.4
C9 -35.0 -107.5 194.5
C10 -75.0 -224.4 266.3
C11 28.2 -311.8 256.9
O12 129.8 -258.3 184.5
H13 26.4 -20.6 -202.7
H14 -47.6 18.2 -359.2
H15 106.1 91.8 -315.3
H16 -181.8 31.4 -59.2
H17 -282.9 67.7 -200.6
H18 -279.0 180.3 -65.3
H19 117.1 280.7 -89.9
H20 -30.0 312.2 2.3
H21 237.7 110.7 -48.4
H22 311.0 -118.5 46.1
H23 -89.6 -16.2 180.7
H24 -167.7 -240.9 318.2
H25 44.3 -411.1 294.3

Forces:
C1 0.011 0.015 -0.024
P2 0.022 -0.006 -0.002
C3 -0.019 0.060 0.023
C4 -0.040 -0.006 -0.059
O5 -0.083 -0.073 0.117
C6 0.583 -0.038 -0.219
C7 6.021 -2.859 -1.014
C8 0.583 -0.379 -0.059
C9 -0.026 0.087 -0.022
C10 0.013 -0.051 0.009
C11 -0.017 0.076 -0.018
O12 -0.073 -0.027 0.040
H13 0.000 0.005 0.001
H14 0.000 -0.003 0.004
H15 -0.011 -0.011 0.015
H16 0.021 -0.026 0.017
H17 -0.026 -0.021 -0.029
H18 0.021 -0.007 0.000
H19 0.028 -0.002 0.001
H20 0.009 -0.011 0.017
H21 -0.029 -0.006 0.018
H22 -6.991 3.278 1.191
H23 -0.016 0.010 0.004
H24 0.006 0.014 -0.015
H25 0.011 -0.021 0.004